Calculated conformers (gas phase, atoms numbered as in the SMILES, hydrogens last, from a machine-learned potential, ±0.004 eV):

CC(=O)[C@H](O)O[C@H]1OC[C@@H](NN)C[C@H]1CCN

conformer	shape	ΔE (eV)
1	C1-C2-C4-O5 -174°; C2-C4-O5-H22 -20°; C2-C4-O6-C7 -170°; C4-O6-C7-O8 67°; C9-C10-N11-N12 -73°; O6 on C7 axial; N11 on C10 equatorial; C15 on C14 equatorial; hydrogen bond O5-H···O3 2.06 Å	0.000
2	C1-C2-C4-O5 -170°; C2-C4-O5-H22 -21°; C2-C4-O6-C7 -168°; C4-O6-C7-O8 70°; C9-C10-N11-N12 177°; O6 on C7 equatorial; N11 on C10 axial; C15 on C14 axial; hydrogen bond O5-H···O3 2.05 Å; hydrogen bond N12-H···N17 2.25 Å	0.005
3	C1-C2-C4-O5 -130°; C2-C4-O5-H22 -42°; C2-C4-O6-C7 -68°; C4-O6-C7-O8 72°; C9-C10-N11-N12 -76°; O6 on C7 axial; N11 on C10 equatorial; C15 on C14 equatorial	0.007
4	C1-C2-C4-O5 -177°; C2-C4-O5-H22 -14°; C2-C4-O6-C7 -173°; C4-O6-C7-O8 71°; C9-C10-N11-N12 65°; hydrogen bond O5-H···O3 2.00 Å	0.169
5	C1-C2-C4-O5 -127°; C2-C4-O5-H22 -43°; C2-C4-O6-C7 -74°; C4-O6-C7-O8 70°; C9-C10-N11-N12 62°; O6 on C7 axial; N11 on C10 equatorial; C15 on C14 equatorial; hydrogen bond N17-H···O6 2.29 Å	0.253

CC(=O)[C@H](O)O[C@H]1OC[C@@H](NN)C[C@@H]1CCN

conformer	shape	ΔE (eV)
1	C1-C2-C4-O5 -175°; C2-C4-O5-H22 -18°; C2-C4-O6-C7 -167°; C4-O6-C7-O8 72°; C9-C10-N11-N12 -60°; O6 on C7 equatorial; N11 on C10 axial; C15 on C14 equatorial; hydrogen bond O5-H···O3 2.04 Å	0.000
2	C1-C2-C4-O5 -172°; C2-C4-O5-H22 -19°; C2-C4-O6-C7 -164°; C4-O6-C7-O8 73°; C9-C10-N11-N12 -66°; O6 on C7 equatorial; N11 on C10 axial; C15 on C14 equatorial; hydrogen bond O5-H···O3 2.04 Å	0.024
3	C1-C2-C4-O5 62°; C2-C4-O5-H22 169°; C2-C4-O6-C7 -173°; C4-O6-C7-O8 134°; C9-C10-N11-N12 69°; O6 on C7 axial; N11 on C10 equatorial; C15 on C14 axial; hydrogen bond O5-H···N17 1.99 Å	0.154
4	C1-C2-C4-O5 -43°; C2-C4-O5-H22 -89°; C2-C4-O6-C7 64°; C4-O6-C7-O8 72°; C9-C10-N11-N12 72°; O6 on C7 axial; N11 on C10 equatorial; C15 on C14 axial; hydrogen bond O5-H···O8 1.97 Å	0.282
5	C1-C2-C4-O5 -43°; C2-C4-O5-H22 -91°; C2-C4-O6-C7 65°; C4-O6-C7-O8 73°; C9-C10-N11-N12 -65°; O6 on C7 axial; N11 on C10 equatorial; C15 on C14 axial; hydrogen bond O5-H···O8 1.94 Å	0.289